Relaxed molecules, calculated positions (pm). Atoms in the order of the SMILES, hydrogens last

# CO/C(CNC(C)=O)=N/CCC(C)=O

Positions:
C1 -87.2 220.4 -254.4
O2 -10.9 100.0 -255.3
C3 59.7 74.7 -143.6
C4 130.9 -57.8 -154.5
N5 57.7 -159.0 -81.6
C6 47.6 -285.8 -128.9
C7 -33.7 -379.5 -43.0
O8 100.1 -322.0 -232.9
N9 58.9 156.2 -46.4
C10 135.2 125.7 73.3
C11 50.1 156.2 195.3
C12 -65.9 61.0 213.9
C13 -177.6 108.0 302.7
O14 -68.9 -48.4 161.2
H15 -160.2 218.5 -173.7
H16 -136.6 223.8 -350.8
H17 -22.4 306.6 -240.8
H18 233.3 -48.2 -117.7
H19 135.3 -88.5 -258.7
H20 14.0 -133.8 5.8
H21 -114.6 -420.0 -103.4
H22 -74.9 -331.1 45.2
H23 29.9 -462.5 -12.7
H24 222.7 190.8 75.6
H25 170.3 22.5 78.6
H26 11.8 258.2 189.9
H27 110.1 149.8 286.5
H28 -244.3 25.7 326.2
H29 -233.0 186.2 250.5
H30 -137.9 152.4 394.0

Bonds of each atom but hydrogen, with their lengths:
C1: O2 142.5, H15 108.8, H16 108.4, H17 108.7
O2: C1 142.5, C3 134.5
C3: O2 134.5, C4 150.8, N9 126.8
C4: C3 150.8, N5 144.6, H18 109.2, H19 108.7
N5: C4 144.6, C6 135.7, H20 100.9
C6: N5 135.7, C7 150.9, O8 122.0
C7: C6 150.9, H21 108.8, H22 108.7, H23 108.9
O8: C6 122.0
N9: C3 126.8, C10 145.2
C10: N9 145.2, C11 151.8, H24 109.1, H25 109.1
C11: C10 151.8, C12 151.2, H26 109.1, H27 109.4
C12: C11 151.2, C13 150.2, O14 121.5
C13: C12 150.2, H28 108.5, H29 109.1, H30 109.0
O14: C12 121.5

C3=N9 E: O2 and C10 on opposite sides

# OB(O)/C=N/C[C@H]1CO1

Positions:
O1 213.5 136.3 298.3
B2 158.6 43.0 216.6
O3 205.4 -84.0 212.1
C4 37.3 83.0 124.1
N5 -10.0 -8.7 48.7
C6 -121.0 24.7 -38.8
C7 -80.5 3.0 -181.9
C8 -102.5 -125.6 -247.1
O9 -188.1 -13.8 -274.0
H10 286.6 101.1 349.6
H11 153.1 -133.8 148.2
H12 -6.0 183.7 123.2
H13 -204.2 -42.2 -16.7
H14 -154.4 128.1 -24.5
H15 0.0 66.0 -218.3
H16 -148.6 -205.5 -190.4
H17 -39.5 -155.5 -329.8

Bonds of each atom but hydrogen, with their lengths:
O1: B2 135.6, H10 96.0
B2: O1 135.6, O3 135.4, C4 157.7
O3: B2 135.4, H11 96.4
C4: B2 157.7, N5 127.8, H12 109.6
N5: C4 127.8, C6 145.2
C6: N5 145.2, C7 150.3, H13 109.0, H14 109.6
C7: C6 150.3, C8 145.9, O9 142.6, H15 108.5
C8: C7 145.9, O9 143.4, H16 108.3, H17 108.2
O9: C7 142.6, C8 143.4

C4=N5 E: B2 and C6 on opposite sides